**Bond strengths of FC(F)(F)OC=CC=NC1CCC1, calculated (gas phase, 298.15 K, ±2 kJ/mol)**

{"bond": "C-F", "radicals_formed": "fluorine atom, [F] + F[C](F)OC=CC=NC1CCC1", "bond_dissociation_enthalpy_kj_per_mol": 534.6}
{"bond": "C-O", "radicals_formed": "F[C](F)F + [O]C=CC=NC1CCC1", "bond_dissociation_enthalpy_kj_per_mol": 311.5}
{"bond": "C-O", "radicals_formed": "[O]C(F)(F)F + [CH]=CC=NC1CCC1", "bond_dissociation_enthalpy_kj_per_mol": 460.0}
{"bond": "C-C", "radicals_formed": "[CH]=COC(F)(F)F + [CH]=NC1CCC1", "bond_dissociation_enthalpy_kj_per_mol": 451.2}
{"bond": "C-N", "radicals_formed": "[N]=CC=COC(F)(F)F + [CH]1CCC1", "bond_dissociation_enthalpy_kj_per_mol": 336.3}
{"bond": "C-H", "radicals_formed": "FC(F)(F)O[C]=CC=NC1CCC1 + hydrogen atom, [H]", "bond_dissociation_enthalpy_kj_per_mol": 471.5}
{"bond": "C-H", "radicals_formed": "FC(F)(F)OC=[C]C=NC1CCC1 + hydrogen atom, [H]", "bond_dissociation_enthalpy_kj_per_mol": 461.1}
{"bond": "C-H", "radicals_formed": "FC(F)(F)OC=C[C]=NC1CCC1 + hydrogen atom, [H]", "bond_dissociation_enthalpy_kj_per_mol": 408.5}
{"bond": "C-H", "radicals_formed": "FC(F)(F)OC=CC=N[C]1CCC1 + hydrogen atom, [H]", "bond_dissociation_enthalpy_kj_per_mol": 327.6}
{"bond": "C-H", "radicals_formed": "FC(F)(F)OC=CC=NC1[CH]CC1 + hydrogen atom, [H]", "bond_dissociation_enthalpy_kj_per_mol": 424.5}
{"bond": "C-H", "radicals_formed": "FC(F)(F)OC=CC=NC1C[CH]C1 + hydrogen atom, [H]", "bond_dissociation_enthalpy_kj_per_mol": 420.4}